Conformers (computed, gas phase, atoms numbered as in the SMILES, hydrogens last, machine-learned potential, ±0.004 eV)

N#C[C@@H](O)/C=C\OC(F)(F)F

conformer  shape                                                                     energy above the lowest (eV)
1          C2-C3-O4-H13 -57°; C2-C3-C5-C6 111°; C5-C6-O7-C8 176°; C6-O7-C8-F9 -179°  0.000
2          C2-C3-O4-H13 -178°; C2-C3-C5-C6 122°; C5-C6-O7-C8 -178°; C6-O7-C8-F9 61°  0.026
3          C2-C3-O4-H13 65°; C2-C3-C5-C6 -70°; C5-C6-O7-C8 169°; C6-O7-C8-F9 -59°    0.027

15
N#C[C@@H](O)/C=C\OC(F)(F)F conformer 1, 0.000 eV
N 2.6684 2.0702 1.4059
C 2.1819 1.2565 0.7441
C 1.5846 0.2224 -0.1305
O 2.5876 -0.6189 -0.6653
C 0.6502 -0.6431 0.6542
C -0.6650 -0.6491 0.4916
O -1.2574 0.1916 -0.4315
C -2.5954 0.0543 -0.5739
F -2.9902 0.9060 -1.4941
F -2.9317 -1.1779 -0.9503
F -3.2440 0.3095 0.5603
H 1.0342 0.7396 -0.9183
H 3.2252 -0.0775 -1.1373
H 1.0849 -1.3022 1.3897
H -1.3333 -1.2815 1.0552

15
N#C[C@@H](O)/C=C\OC(F)(F)F conformer 2, 0.026 eV
N 0.3749 3.7883 0.2808
C -0.0792 2.7454 0.4830
C -0.6158 1.3926 0.7046
O -1.8943 1.5531 1.2950
C -0.6934 0.6522 -0.5984
C -0.0799 -0.5010 -0.8323
O 0.7094 -1.0817 0.1424
C 1.3194 -2.2370 -0.2104
F 2.1377 -2.0696 -1.2456
F 0.4398 -3.1776 -0.5515
F 2.0136 -2.6555 0.8240
H 0.0689 0.8797 1.3826
H -2.2407 0.6743 1.4694
H -1.3050 1.0774 -1.3798
H -0.1555 -1.0407 -1.7637

15
N#C[C@@H](O)/C=C\OC(F)(F)F conformer 3, 0.027 eV
N -0.9649 2.8102 0.7461
C -1.3431 1.7789 0.3855
C -1.8133 0.4510 -0.0738
O -1.7059 0.3293 -1.4726
C -1.1023 -0.6401 0.6938
C 0.1863 -0.9084 0.5362
O 0.9161 -0.1696 -0.3797
C 2.2623 -0.3323 -0.3359
F 2.7593 -0.0048 0.8504
F 2.6111 -1.5946 -0.5780
F 2.7877 0.4418 -1.2577
H -2.8779 0.3977 0.1421
H -0.7732 0.3682 -1.7040
H -1.6637 -1.2387 1.3933
H 0.7216 -1.6885 1.0543

N#C[C@@H](O)/C=C/c1ccc(F)cc1

conformer  shape                                                  energy above the lowest (eV)
1          C2-C3-O4-H15 70°; C2-C3-C5-C6 -5°; C5-C6-C7-C8 178°    0.000
2          C2-C3-O4-H15 -65°; C2-C3-C5-C6 3°; C5-C6-C7-C8 -6°     0.049
3          C2-C3-O4-H15 61°; C2-C3-C5-C6 -136°; C5-C6-C7-C8 -14°  0.054
4          C2-C3-O4-H15 -52°; C2-C3-C5-C6 117°; C5-C6-C7-C8 11°   0.063

N#C[C@@H](O)/C=C/c1ccco1

conformer  shape                                                    energy above the lowest (eV)
1          C2-C3-O4-H13 72°; C2-C3-C5-C6 -3°; C5-C6-C7-C8 -179°     0.000
2          C2-C3-O4-H13 -56°; C2-C3-C5-C6 -121°; C5-C6-C7-C8 -179°  0.067
3          C2-C3-O4-H13 69°; C2-C3-C5-C6 -3°; C5-C6-C7-C8 0°        0.075
4          C2-C3-O4-H13 64°; C2-C3-C5-C6 123°; C5-C6-C7-C8 179°     0.075
5          C2-C3-O4-H13 -50°; C2-C3-C5-C6 117°; C5-C6-C7-C8 180°    0.079

18
N#C[C@@H](O)/C=C/c1ccco1 conformer 1, 0.000 eV
N -1.1272 -0.0771 -3.7791
C -0.9326 -0.8607 -2.9518
C -0.6499 -1.8408 -1.8816
O 0.3628 -2.7454 -2.2810
C -0.3160 -1.1658 -0.5840
C -0.2190 0.1588 -0.4168
C 0.1204 0.7990 0.8286
C 0.2421 2.1143 1.1656
C 0.5972 2.1464 2.5483
C 0.6649 0.8518 2.9448
O 0.3782 0.0147 1.9139
H -1.5423 -2.4553 -1.7605
H 1.1970 -2.2674 -2.2884
H -0.1298 -1.8420 0.2401
H -0.4094 0.8304 -1.2452
H 0.0935 2.9490 0.5036
H 0.7770 3.0106 3.1616
H 0.8929 0.3796 3.8819

18
N#C[C@@H](O)/C=C/c1ccco1 conformer 2, 0.067 eV
N 2.9458 0.2690 -3.2949
C 2.7320 0.2758 -2.1584
C 2.4961 0.2928 -0.6956
O 2.6052 1.6010 -0.1851
C 1.1364 -0.2623 -0.3896
C 0.1954 0.4378 0.2488
C -1.1171 -0.0696 0.5629
C -2.1866 0.5084 1.1788
C -3.2216 -0.4763 1.2026
C -2.7031 -1.5747 0.6016
O -1.4230 -1.3492 0.2048
H 3.2538 -0.3619 -0.2511
H 3.4652 1.9531 -0.4244
H 0.9537 -1.2765 -0.7192
H 0.3984 1.4521 0.5616
H -2.2240 1.5128 1.5620
H -4.2123 -0.3808 1.6080
H -3.0942 -2.5515 0.3874

18
N#C[C@@H](O)/C=C/c1ccco1 conformer 3, 0.075 eV
N 1.3192 -1.1468 -3.5556
C 0.9667 -0.1600 -3.0678
C 0.4817 1.0833 -2.4330
O -0.6293 1.6087 -3.1358
C 0.1777 0.8844 -0.9772
C 0.2679 -0.2828 -0.3298
C -0.0432 -0.4667 1.0691
C -0.4786 0.3495 2.0720
C -0.5872 -0.4652 3.2373
C -0.2112 -1.7132 2.8593
O 0.1224 -1.7352 1.5463
H 1.2642 1.8337 -2.5485
H -1.3711 1.0116 -3.0028
H -0.1526 1.7831 -0.4707
H 0.6015 -1.1712 -0.8533
H -0.6941 1.4002 1.9896
H -0.9016 -0.1648 4.2204
H -0.1323 -2.6487 3.3804

18
N#C[C@@H](O)/C=C/c1ccco1 conformer 4, 0.075 eV
N -1.5630 2.5896 3.2615
C -1.7117 1.6445 2.6118
C -1.9021 0.4580 1.7469
O -3.2437 0.3831 1.3018
C -0.9086 0.4720 0.6257
C -0.0582 -0.5389 0.4165
C 0.9039 -0.5962 -0.6543
C 1.8387 -1.5319 -0.9849
C 2.5043 -1.0438 -2.1502
C 1.9250 0.1475 -2.4373
O 0.9483 0.4393 -1.5390
H -1.7489 -0.4276 2.3615
H -3.4257 1.1484 0.7498
H -0.9078 1.3378 -0.0258
H -0.0592 -1.3949 1.0806
H 2.0231 -2.4511 -0.4578
H 3.3020 -1.5124 -2.6972
H 2.0835 0.8766 -3.2097

N#C[C@@H](O)/C=C\c1ccco1

conformer  shape                                                    energy above the lowest (eV)
1          C2-C3-O4-H13 62°; C2-C3-C5-C6 -63°; C5-C6-C7-C8 170°     0.000
2          C2-C3-O4-H13 -58°; C2-C3-C5-C6 81°; C5-C6-C7-C8 178°     0.011
3          C2-C3-O4-H13 -169°; C2-C3-C5-C6 160°; C5-C6-C7-C8 -169°  0.013
4          C2-C3-O4-H13 -58°; C2-C3-C5-C6 89°; C5-C6-C7-C8 -25°     0.035

18
N#C[C@@H](O)/C=C\c1ccco1 conformer 1, 0.000 eV
N -0.6028 -3.0166 -0.0502
C -1.1663 -2.0875 0.3454
C -1.9038 -0.9029 0.8462
O -1.3910 -0.4586 2.0808
C -1.9934 0.1653 -0.2238
C -0.9782 0.8301 -0.7979
C 0.4378 0.7125 -0.5582
C 1.5038 1.2299 -1.2325
C 2.6770 0.7636 -0.5668
C 2.2460 0.0034 0.4677
O 0.8855 -0.0378 0.4946
H -2.9143 -1.2439 1.0626
H -0.4772 -0.1963 1.9273
H -2.9946 0.4114 -0.5477
H -1.2246 1.5610 -1.5569
H 1.4490 1.8557 -2.1055
H 3.7014 0.9635 -0.8234
H 2.7457 -0.5528 1.2384

18
N#C[C@@H](O)/C=C\c1ccco1 conformer 2, 0.011 eV
N 2.7716 -1.7695 0.4051
C 2.1948 -0.8524 0.8094
C 1.4660 0.3077 1.3717
O 2.2428 0.9464 2.3671
C 1.1949 1.3418 0.3144
C 0.2062 1.3199 -0.5886
C -0.8003 0.3072 -0.7842
C -1.8432 0.2419 -1.6611
C -2.4969 -1.0044 -1.4251
C -1.8058 -1.6058 -0.4262
O -0.7700 -0.8251 -0.0204
H 0.5296 -0.0733 1.7801
H 2.4466 0.3086 3.0549
H 1.8970 2.1637 0.3193
H 0.1375 2.1465 -1.2828
H -2.1030 0.9945 -2.3842
H -3.3579 -1.4015 -1.9314
H -1.9098 -2.5460 0.0820

18
N#C[C@@H](O)/C=C\c1ccco1 conformer 3, 0.013 eV
N -0.8416 0.6777 4.4374
C -0.4516 0.4434 3.3755
C -0.0076 0.1515 2.0034
O 1.2635 -0.4677 2.1025
C -1.0363 -0.7086 1.3076
C -1.1418 -0.8402 -0.0229
C -0.3127 -0.2433 -1.0419
C -0.4667 -0.1670 -2.3939
C 0.6710 0.5318 -2.8994
C 1.4414 0.8239 -1.8249
O 0.8638 0.3605 -0.6809
H 0.0784 1.1082 1.4836
H 1.6151 -0.4861 1.2074
H -1.7181 -1.2626 1.9374
H -1.9263 -1.4748 -0.4133
H -1.3000 -0.5553 -2.9521
H 0.8868 0.7819 -3.9222
H 2.3826 1.3266 -1.7033

18
N#C[C@@H](O)/C=C\c1ccco1 conformer 4, 0.035 eV
N -1.5971 -2.9710 -0.1661
C -0.6548 -2.4345 0.2368
C 0.5210 -1.7212 0.7860
O 1.3266 -2.5950 1.5500
C 1.3842 -1.1709 -0.3080
C 1.2386 0.0362 -0.8663
C 0.1911 0.9922 -0.5833
C -1.0901 0.9180 -0.1140
C -1.5954 2.2535 -0.1043
C -0.5929 3.0372 -0.5711
O 0.4983 2.2922 -0.8734
H 0.1345 -0.8958 1.3925
H 0.7974 -2.9642 2.2610
H 2.1854 -1.8256 -0.6207
H 1.9616 0.3530 -1.6062
H -1.6320 0.0221 0.1330
H -2.5742 2.5803 0.1966
H -0.5023 4.0935 -0.7427

N#C/C=C\[C@@H](O)CCO

conformer  shape                                                                                                                       energy above the lowest (eV)
1          C3-C4-C5-O6 -34°; C4-C5-O6-H13 104°; C4-C5-C7-C8 -66°; C5-C7-C8-O9 -64°; C7-C8-O9-H18 131°; hydrogen bond O6-H···O9 1.89 Å  0.000
2          C3-C4-C5-O6 151°; C4-C5-O6-H13 81°; C4-C5-C7-C8 -51°; C5-C7-C8-O9 -55°; C7-C8-O9-H18 -179°; hydrogen bond O6-H···O9 1.97 Å  0.005
3          C3-C4-C5-O6 128°; C4-C5-O6-H13 -63°; C4-C5-C7-C8 -63°; C5-C7-C8-O9 -71°; C7-C8-O9-H18 45°; hydrogen bond O9-H···O6 2.00 Å   0.042
4          C3-C4-C5-O6 121°; C4-C5-O6-H13 -70°; C4-C5-C7-C8 177°; C5-C7-C8-O9 -64°; C7-C8-O9-H18 174°                                  0.045
5          C3-C4-C5-O6 131°; C4-C5-O6-H13 69°; C4-C5-C7-C8 176°; C5-C7-C8-O9 68°; C7-C8-O9-H18 -58°; hydrogen bond O9-H···O6 2.11 Å    0.070

18
N#C/C=C\[C@@H](O)CCO conformer 1, 0.000 eV
N -0.2327 2.2885 -1.7316
C 0.4006 2.0244 -0.7975
C 1.2784 1.6395 0.2643
C 1.0010 0.6717 1.1462
C -0.2847 -0.1071 1.2639
O -1.4121 0.6731 0.9406
C -0.2300 -1.4079 0.4520
C -0.1556 -1.2052 -1.0512
O -1.3521 -0.5741 -1.5143
H 2.2353 2.1407 0.2780
H 1.7821 0.4112 1.8506
H -0.3820 -0.3799 2.3176
H -1.7028 0.4116 0.0567
H 0.6323 -1.9981 0.7698
H -1.1265 -1.9838 0.6865
H 0.7152 -0.6037 -1.3167
H -0.0540 -2.1732 -1.5438
H -1.1122 0.1724 -2.0711

18
N#C/C=C\[C@@H](O)CCO conformer 2, 0.005 eV
N -0.4902 -2.3686 -2.7647
C 0.3525 -1.8484 -2.1627
C 1.3758 -1.1846 -1.4146
C 1.1498 -0.7221 -0.1794
C -0.1561 -0.8464 0.5599
O 0.0695 -0.8829 1.9554
C -1.1466 0.2524 0.1586
C -0.5807 1.6539 0.2296
O -0.0702 1.8615 1.5493
H 2.3333 -1.0680 -1.8997
H 1.9527 -0.2192 0.3450
H -0.6061 -1.8071 0.3054
H 0.1825 0.0298 2.2428
H -2.0122 0.1681 0.8164
H -1.4827 0.0694 -0.8635
H 0.2207 1.7771 -0.5035
H -1.3634 2.3814 0.0075
H 0.2716 2.7535 1.6184

18
N#C/C=C\[C@@H](O)CCO conformer 3, 0.042 eV
N 0.2760 -1.3311 -3.7119
C 0.8338 -1.2449 -2.7001
C 1.5325 -1.1497 -1.4540
C 0.9346 -0.7568 -0.3230
C -0.5104 -0.3779 -0.2050
O -1.1106 -1.1241 0.8585
C -0.7054 1.1007 0.1102
C -0.1244 1.5543 1.4420
O -0.8489 1.0775 2.5580
H 2.5804 -1.4109 -1.4738
H 1.5221 -0.7214 0.5854
H -1.0198 -0.6023 -1.1451
H -1.0750 -2.0576 0.6401
H -0.2483 1.6754 -0.6978
H -1.7755 1.3114 0.1045
H -0.1649 2.6408 1.4950
H 0.9317 1.2709 1.5143
H -1.0278 0.1458 2.4027

18
N#C/C=C\[C@@H](O)CCO conformer 4, 0.045 eV
N 1.8075 3.0078 -1.1630
C 1.2561 2.1274 -1.6759
C 0.5698 1.0604 -2.3401
C -0.1835 0.1675 -1.6869
C -0.4174 0.1444 -0.2086
O -1.8176 0.2469 0.0480
C 0.0421 -1.1739 0.3899
C -0.1228 -1.2096 1.8930
O 0.7279 -0.2075 2.4353
H 0.6880 1.0168 -3.4129
H -0.6904 -0.6006 -2.2588
H 0.1197 0.9629 0.2747
H -2.0983 1.1361 -0.1773
H 1.0928 -1.3291 0.1412
H -0.5381 -1.9837 -0.0572
H -1.1650 -1.0190 2.1546
H 0.1584 -2.1976 2.2660
H 0.5708 -0.1491 3.3781

N#C/C=C\[C@@H](O)CF

conformer  shape                                                   energy above the lowest (eV)
1          C3-C4-C5-O6 155°; C4-C5-O6-H12 173°; C4-C5-C7-F8 -176°  0.000
2          C3-C4-C5-O6 123°; C4-C5-O6-H12 -61°; C4-C5-C7-F8 -51°   0.065
3          C3-C4-C5-O6 31°; C4-C5-O6-H12 -66°; C4-C5-C7-F8 59°     0.090
4          C3-C4-C5-O6 -25°; C4-C5-O6-H12 56°; C4-C5-C7-F8 56°     0.115
5          C3-C4-C5-O6 137°; C4-C5-O6-H12 -164°; C4-C5-C7-F8 64°   0.116

14
N#C/C=C\[C@@H](O)CF conformer 1, 0.000 eV
N -1.0040 -0.7542 -2.8814
C -1.3861 -0.5300 -1.8109
C -1.8371 -0.2636 -0.4797
C -1.0239 0.2507 0.4488
C 0.4181 0.5777 0.2282
O 0.7662 1.5742 1.1671
C 1.2679 -0.6622 0.4284
F 2.6000 -0.2898 0.3052
H -2.8659 -0.5022 -0.2572
H -1.4004 0.4350 1.4459
H 0.5719 0.9355 -0.7948
H 1.7147 1.7122 1.1000
H 1.0502 -1.4140 -0.3285
H 1.1284 -1.0693 1.4289

14
N#C/C=C\[C@@H](O)CF conformer 2, 0.065 eV
N -0.6114 -3.0591 1.0672
C 0.0895 -2.3888 0.4336
C 0.9601 -1.5623 -0.3473
C 0.8355 -0.2308 -0.3919
C -0.1922 0.5553 0.3633
O 0.4358 1.5207 1.1917
C -1.1109 1.3061 -0.5723
F -0.3755 2.0341 -1.4901
H 1.7286 -2.0732 -0.9082
H 1.5225 0.3455 -0.9962
H -0.8194 -0.1187 0.9560
H 1.0008 1.0621 1.8170
H -1.7406 0.6076 -1.1219
H -1.7229 2.0014 -0.0010

14
N#C/C=C\[C@@H](O)CF conformer 3, 0.090 eV
N -1.2864 0.9701 2.9226
C -1.2485 1.1628 1.7803
C -1.1568 1.4275 0.3774
C -0.3139 0.7830 -0.4364
C 0.6255 -0.3321 -0.0626
O 0.1773 -1.1691 0.9773
C 0.8192 -1.2704 -1.2405
F 1.3228 -0.5539 -2.3132
H -1.7892 2.2189 0.0039
H -0.2730 1.0976 -1.4715
H 1.6005 0.1125 0.1721
H 0.1255 -0.6821 1.8034
H 1.5280 -2.0514 -0.9782
H -0.1311 -1.7134 -1.5346

14
N#C/C=C\[C@@H](O)CF conformer 4, 0.115 eV
N 0.3639 -1.3634 2.7572
C -0.4157 -0.8977 2.0369
C -1.3722 -0.3681 1.1141
C -1.0457 0.3577 0.0390
C 0.3291 0.7781 -0.4038
O 1.3054 0.8703 0.6040
C 0.8280 -0.1412 -1.5128
F -0.0818 -0.1439 -2.5572
H -2.4032 -0.6201 1.3124
H -1.8492 0.6525 -0.6224
H 0.2445 1.7835 -0.8175
H 1.3837 0.0386 1.0804
H 1.7849 0.2172 -1.8850
H 0.9284 -1.1634 -1.1451